# Heats of reaction (computed, isolated molecules, 298.15 K, from a machine-learned potential, ±3 kJ/mol)

reaction,type,heat of reaction (kJ/mol)
OCCCCCC1CC1 + C = CC1CC1 + CCCCCO,exchange of groups with methane,12
OCCCCCC1CC1 = O=CCCCCC1CC1 + [H][H],loss of hydrogen from the alcohol,67
OCCCCCC1CC1 + ClCl = OCCCCC(Cl)C1CC1 + Cl,chlorination of a saturated carbon,-136
OCCCCCC1CC1 = C=CCCCC1CC1 + O,loss of water,33
OCCCCCC1CC1 + C = CCC1CC1 + CCCCO,exchange of groups with methane,11
OCCCCCC1CC1 + [H][H] = CCCCCCCCO,opening of the three-membered ring with hydrogen,-148
OCCCCCC1CC1 + ClCl = OCCCCCC1CC1Cl + Cl,chlorination of a saturated carbon,-119
OCCCCCC1CC1 + [H][H] = CC(C)CCCCCO,opening of the three-membered ring with hydrogen,-156
N#CCNC(=O)c1cccc(O)c1 + C = Cc1cccc(O)c1 + N#CCNC=O,exchange of groups with methane,39
N#CCNC(=O)c1cccc(O)c1 + C = C#N + CCNC(=O)c1cccc(O)c1,exchange of groups with methane,20
N#CCNC(=O)c1cccc(O)c1 + O = N#CCN + O=C(O)c1cccc(O)c1,hydrolysis of the C(=O)-N bond,11
N#CCNC(=O)c1cccc(O)c1 + O = NC(=O)CNC(=O)c1cccc(O)c1,addition of water to the C≡N bond,-97
N#CCNC(=O)c1cccc(O)c1 + O[N+](=O)[O-] = N#CCNC(=O)c1cc(O)cc([N+](=O)[O-])c1 + O,nitration of the aromatic ring with nitric acid,-121
N#CCNC(=O)c1cccc(O)c1 + ClCl = N#CCNC(=O)c1ccc(Cl)c(O)c1 + Cl,chlorination of the aromatic ring,-124
N#CCNC(=O)c1cccc(O)c1 + ClCl = N#CCNC(=O)c1cc(O)cc(Cl)c1 + Cl,chlorination of the aromatic ring,-119
N#CCNC(=O)c1cccc(O)c1 + O[N+](=O)[O-] = N#CCNC(=O)c1cccc(O)c1[N+](=O)[O-] + O,nitration of the aromatic ring with nitric acid,-113
CP(C)Cc1cccc(CC#N)c1 + ClCl = CP(C)C(Cl)c1cccc(CC#N)c1 + Cl,chlorination of a saturated carbon,-117
CP(C)Cc1cccc(CC#N)c1 + ClCl = CP(C)Cc1cccc(CC#N)c1Cl + Cl,chlorination of the aromatic ring,-124
CP(C)Cc1cccc(CC#N)c1 + C = C#N + CCc1cccc(CP(C)C)c1,exchange of groups with methane,37
CP(C)Cc1cccc(CC#N)c1 + ClCl = CP(C)Cc1cc(Cl)cc(CC#N)c1 + Cl,chlorination of the aromatic ring,-123
CP(C)Cc1cccc(CC#N)c1 + O[N+](=O)[O-] = CP(C)Cc1cc(CC#N)ccc1[N+](=O)[O-] + O,nitration of the aromatic ring with nitric acid,-115
CP(C)Cc1cccc(CC#N)c1 + ClCl = CP(C)Cc1cccc(C(Cl)C#N)c1 + Cl,chlorination of a saturated carbon,-97
CP(C)Cc1cccc(CC#N)c1 + C = CC#N + Cc1cccc(CP(C)C)c1,exchange of groups with methane,4
CP(C)Cc1cccc(CC#N)c1 + O[N+](=O)[O-] = CP(C)Cc1cc(CC#N)cc([N+](=O)[O-])c1 + O,nitration of the aromatic ring with nitric acid,-126
CN(C)c1ncc(C(C)(C)C)cn1 + ClCl = CN(CCl)c1ncc(C(C)(C)C)cn1 + Cl,chlorination of a saturated carbon,-137
CN(C)c1ncc(C(C)(C)C)cn1 + C = CC(C)C + Cc1cnc(N(C)C)nc1,exchange of groups with methane,14
CN(C)c1ncc(C(C)(C)C)cn1 + ClCl = CN(C)c1ncc(C(C)(C)C)c(Cl)n1 + Cl,chlorination of the aromatic ring,-123
CN(C)c1ncc(C(C)(C)C)cn1 + ClCl = CN(C)c1ncc(C(C)(C)CCl)cn1 + Cl,chlorination of a saturated carbon,-119
CN(C)c1ncc(C(C)(C)C)cn1 + O[N+](=O)[O-] = CN(C)c1ncc(C(C)(C)C)c([N+](=O)[O-])n1 + O,nitration of the aromatic ring with nitric acid,-107
Nc1ccc(CCCCl)cc1 + O = Nc1ccc(CCCO)cc1 + Cl,exchange of chlorine for hydroxyl,30
Nc1ccc(CCCCl)cc1 + ClCl = Nc1ccc(CCC(Cl)Cl)cc1 + Cl,chlorination of a saturated carbon,-116
Nc1ccc(CCCCl)cc1 + ClCl = Nc1ccc(CCCCl)cc1Cl + Cl,chlorination of the aromatic ring,-129
Nc1ccc(CCCCl)cc1 + C = CCCl + CCc1ccc(N)cc1,exchange of groups with methane,17
Nc1ccc(CCCCl)cc1 + C = CCCCl + Cc1ccc(N)cc1,exchange of groups with methane,17
Nc1ccc(CCCCl)cc1 + ClCl = Nc1ccc(CCCCl)c(Cl)c1 + Cl,chlorination of the aromatic ring,-128
Nc1ccc(CCCCl)cc1 + O[N+](=O)[O-] = Nc1ccc(CCCCl)cc1[N+](=O)[O-] + O,nitration of the aromatic ring with nitric acid,-136
Nc1ccc(CCCCl)cc1 = C=CCc1ccc(N)cc1 + Cl,loss of hydrogen chloride,67
COc1ccc2nc(Br)[nH]c2c1 + ClCl = COc1cc2[nH]c(Br)nc2cc1Cl + Cl,chlorination of the aromatic ring,-112
COc1ccc2nc(Br)[nH]c2c1 + O[N+](=O)[O-] = COc1cc([N+](=O)[O-])c2nc(Br)[nH]c2c1 + O,nitration of the aromatic ring with nitric acid,-105
COc1ccc2nc(Br)[nH]c2c1 + Cl = COc1ccc2nc(Cl)[nH]c2c1 + Br,exchange of bromine for chlorine,3
COc1ccc2nc(Br)[nH]c2c1 + ClCl = ClCOc1ccc2nc(Br)[nH]c2c1 + Cl,chlorination of a saturated carbon,-127
COc1ccc2nc(Br)[nH]c2c1 + O[N+](=O)[O-] = COc1cc2[nH]c(Br)nc2cc1[N+](=O)[O-] + O,nitration of the aromatic ring with nitric acid,-101
COc1ccc2nc(Br)[nH]c2c1 + ClCl = COc1cc(Cl)c2nc(Br)[nH]c2c1 + Cl,chlorination of the aromatic ring,-116
CCCNC(=O)NCC=O + CO = CCCNC(=O)NCC(O)OC,addition of methanol to the carbonyl group,-57
CCCNC(=O)NCC=O + ClCl = CC(Cl)CNC(=O)NCC=O + Cl,chlorination of a saturated carbon,-139
CCCNC(=O)NCC=O + C#N = CCCNC(=O)NCC(O)C#N,addition of hydrogen cyanide to the carbonyl group,-67
CCCNC(=O)NCC=O + O = CCCNC(=O)O + NCC=O,hydrolysis of the C(=O)-N bond,15
CCCNC(=O)NCC=O + C = C=O + CCCNC(=O)NCC,exchange of groups with methane,46
CCCNC(=O)NCC=O + [H][H] = CCCNC(=O)NCCO,hydrogenation of the C=O bond,-76
CCCNC(=O)NCC=O + CN = CCCNC(=O)NCC=NC + O,imine formation with methylamine,-19
CCCNC(=O)NCC=O + C = CCC + CNC(=O)NCC=O,exchange of groups with methane,21
FCOc1ccn[nH]1 + ClCl = FCOc1cc(Cl)n[nH]1 + Cl,chlorination of the aromatic ring,-116
FCOc1ccn[nH]1 + ClCl = FCOc1[nH]ncc1Cl + Cl,chlorination of the aromatic ring,-103
FCOc1ccn[nH]1 + ClCl = FC(Cl)Oc1ccn[nH]1 + Cl,chlorination of a saturated carbon,-121
FCOc1ccn[nH]1 + O[N+](=O)[O-] = O=[N+]([O-])c1cc(OCF)[nH]n1 + O,nitration of the aromatic ring with nitric acid,-110
FCOc1ccn[nH]1 + O[N+](=O)[O-] = O=[N+]([O-])c1cn[nH]c1OCF + O,nitration of the aromatic ring with nitric acid,-111